Geometry of NS(=O)(=O)[C@H]1C[C@@H](O)CNCS1, C5H12N2O3S2 (calculated, gas phase, Å, at the energy minimum)

Rotational constants (GHz): 1.331, 0.519, 0.460

24
C5H12N2O3S2
H 2.613 -2.459 1.398
H -3.035 -0.035 0.182
C 0.450 0.662 -1.184
H 3.651 -1.153 1.661
H -1.051 1.944 -1.949
C 0.790 -0.183 0.040
O 2.344 -1.931 -1.096
S 2.430 -0.864 -0.152
H -2.478 2.212 -0.210
O 3.326 0.232 -0.347
H 0.710 0.119 -2.094
H 1.073 1.557 -1.149
H -2.147 -1.275 1.933
C -1.704 1.485 0.031
C -1.526 -0.532 1.436
N -2.357 0.422 0.778
N 2.743 -1.460 1.343
H 0.851 0.433 0.938
H -1.591 -0.758 -1.564
C -1.024 1.071 -1.295
S -0.370 -1.531 0.395
O -1.802 0.094 -1.965
H -0.909 -0.036 2.184
H -0.987 1.986 0.686